# Calculated bonds broken and formed (gas phase, 298.15 K, bond dissociation enthalpies in kJ/mol, machine-learned potential, ±2 kJ/mol)

C#CCC1CCC=C1Oc1ccccc1 + hydrogen fluoride, F → FCC1CCC=C1Oc1ccccc1 + acetylene, C#C: ΔH 67.1 kJ/mol
  broken: C-C in C#CCC1CCC=C1Oc1ccccc1 529.4, F-H in hydrogen fluoride, F 570.3
  formed: C-F in FCC1CCC=C1Oc1ccccc1 475.4, C-H in acetylene, C#C 557.2

C1=C(C2CC2)CCC1 + chlorine, ClCl → hydrogen chloride, Cl + ClC1CCC=C1C1CC1: ΔH -134.5 kJ/mol
  broken: H-C in C1=C(C2CC2)CCC1 354.2, Cl-Cl in chlorine, ClCl 242.0
  formed: H-Cl in hydrogen chloride, Cl 431.1, C-Cl in ClC1CCC=C1C1CC1 299.6